Acidities (calculated, gas phase, 298.15 K, ±2 kJ/mol)

OCC#CCc1ccccc1:

| ion formed | atom | deprotonation enthalpy (kJ/mol) |
| --- | --- | --- |
| [O-]CC#CCc1ccccc1 | O | 1558 |

CC(=O)NCC#CCc1ccccc1:

| ion formed | atom | deprotonation enthalpy (kJ/mol) |
| --- | --- | --- |
| CC(=O)[N-]CC#CCc1ccccc1 | N | 1478 |
| [CH2-]C(=O)NCC#CCc1ccccc1 | C | 1549 |

ON=C(Cl)CCCl:

| ion formed | atom | deprotonation enthalpy (kJ/mol) |
| --- | --- | --- |
| [O-]N=C(Cl)CCCl | O | 1452 |

CC(=O)OOC(=O)Cc1ccc(C#N)cc1:

| ion formed | atom | deprotonation enthalpy (kJ/mol) |
| --- | --- | --- |
| CC(=O)OOC(=O)[CH-]c1ccc(C#N)cc1 | C | 1377 |